Calculated isomers (gas phase, 298.15 K)

C7H7F (±0.8 kJ/mol):

{"isomer": "C#C/C=C(/F)C1CC1", "delta_h_relative_to_the_lowest_isomer_listed_kj_per_mol": 0.0}
{"isomer": "C#C/C=C(\\F)C1CC1", "delta_h_relative_to_the_lowest_isomer_listed_kj_per_mol": 2.6}

C10H10N2O (±2 kJ/mol):

{"isomer": "CCc1cc(C#N)cc(C(N)=O)c1", "delta_h_relative_to_the_lowest_isomer_listed_kj_per_mol": 0.0}
{"isomer": "COc1cc2ccc(C)cc2nn1", "delta_h_relative_to_the_lowest_isomer_listed_kj_per_mol": 152.7}
{"isomer": "C#CNC(=O)NCc1ccccc1", "delta_h_relative_to_the_lowest_isomer_listed_kj_per_mol": 177.2}
{"isomer": "N#C[C@@H](Cc1ccncc1)[C@H]1CO1", "delta_h_relative_to_the_lowest_isomer_listed_kj_per_mol": 212.9}
{"isomer": "C[C@@H](Cc1ccc(C#N)cc1)N=O", "delta_h_relative_to_the_lowest_isomer_listed_kj_per_mol": 276.3}

C9H15NO2 (±0.9 kJ/mol):

{"isomer": "C=CC/N=C(\\CCC(C)=O)OC", "delta_h_relative_to_the_lowest_isomer_listed_kj_per_mol": 0.0}
{"isomer": "C=CC/N=C(/CCC(C)=O)OC", "delta_h_relative_to_the_lowest_isomer_listed_kj_per_mol": 7.8}

C9H13NO4 (±1 kJ/mol):

{"isomer": "CC(=O)N[C@@H]1CC[C@@H](OC(C)=O)C1=O", "delta_h_relative_to_the_lowest_isomer_listed_kj_per_mol": 0.0}
{"isomer": "CC(=O)N[C@@H]1CC[C@H](OC(C)=O)C1=O", "delta_h_relative_to_the_lowest_isomer_listed_kj_per_mol": 2.9}

C7H9NO6 (±1 kJ/mol):

{"isomer": "COC(=O)CC(=O)O/N=C\\OC(C)=O", "delta_h_relative_to_the_lowest_isomer_listed_kj_per_mol": 0.0}
{"isomer": "COC(=O)CC(=O)O/N=C/OC(C)=O", "delta_h_relative_to_the_lowest_isomer_listed_kj_per_mol": 5.3}

C3H4F3NOS (±0.8 kJ/mol):

{"isomer": "FC(F)(F)OC/N=C/S", "delta_h_relative_to_the_lowest_isomer_listed_kj_per_mol": 0.0}
{"isomer": "FC(F)(F)OC/N=C\\S", "delta_h_relative_to_the_lowest_isomer_listed_kj_per_mol": 7.9}

C7H12F3NOS (±1 kJ/mol):

{"isomer": "CC[C@@H]1SOC[C@@]1(CN)C(F)(F)F", "delta_h_relative_to_the_lowest_isomer_listed_kj_per_mol": 0.0}
{"isomer": "CC[C@@H]1SOC[C@]1(CN)C(F)(F)F", "delta_h_relative_to_the_lowest_isomer_listed_kj_per_mol": 1.0}

C8H12ClNO2 (±0.9 kJ/mol):

{"isomer": "C=C[C@@H](CCl)N/C=C\\CC(=O)O", "delta_h_relative_to_the_lowest_isomer_listed_kj_per_mol": 0.0}
{"isomer": "C=C[C@@H](CCl)N/C=C/CC(=O)O", "delta_h_relative_to_the_lowest_isomer_listed_kj_per_mol": 2.0}